One bond to hydrogen stretched or pressed, computed positions (Å) and forces (eV/Å, ±0.009). Atoms in the order of the SMILES, hydrogens last

molecule,bond,relaxed length (Å),length (Å),"force on H, away from its neighbour (eV/Å)",energy above the relaxed shape (eV)
C=C(C)CC#CCC#N,C7–H17,1.090,1.003,3.696,0.148
OCC[C@H](Cl)Cc1cccs1,C6–H19,1.092,1.202,-2.623,0.161
C=C[C@H](O/C=C\C(C)C)N(C)C,C11–H28,1.089,1.416,-4.467,0.994

C=C(C)CC#CCC#N:

C1: at (0.849, 0.874, -1.287); force (0.008, -0.016, -0.042)
C2: at (0.449, -0.377, -1.510); force (0.007, 0.029, 0.007)
C3: at (0.686, -1.086, -2.809); force (-0.021, -0.034, 0.019)
C4: at (-0.286, -1.206, -0.482); force (0.001, -0.012, 0.010)
C5: at (-0.521, -0.538, 0.794); force (-0.002, -0.004, -0.024)
C6: at (-0.710, 0.031, 1.838); force (-0.020, 0.005, -0.054)
C7: at (-0.934, 0.732, 3.102); force (-1.550, 1.716, -2.611)
C8: at (-0.393, 2.095, 3.078); force (0.020, 0.165, -0.047)
N9: at (0.031, 3.170, 3.069); force (-0.026, -0.077, 0.002)
H10: at (0.668, 1.370, -0.345); force (-0.007, 0.003, 0.030)
H11: at (1.370, 1.428, -2.055); force (-0.001, -0.003, 0.004)
H12: at (-0.260, -1.392, -3.261); force (0.009, 0.002, -0.001)
H13: at (1.274, -1.993, -2.654); force (-0.002, 0.015, -0.006)
H14: at (1.214, -0.449, -3.515); force (0.010, 0.008, -0.007)
H15: at (-1.245, -1.519, -0.904); force (0.002, -0.002, 0.001)
H16: at (0.275, -2.128, -0.305); force (-0.001, 0.006, -0.005)
H17: at (-0.503, 0.236, 3.860); force (1.593, -1.840, 2.781)
H18: at (-2.001, 0.792, 3.321); force (-0.018, 0.037, -0.055)

OCC[C@H](Cl)Cc1cccs1:

O1: at (-1.359, 2.592, -0.058); force (0.002, 0.037, 0.004)
C2: at (-1.955, 1.731, -1.022); force (-0.002, -0.032, 0.007)
C3: at (-1.220, 0.410, -0.964); force (-0.019, 0.026, 0.016)
C4: at (0.256, 0.528, -1.291); force (-0.083, -0.125, -0.094)
Cl5: at (0.462, 1.048, -3.004); force (0.002, 0.006, 0.009)
C6: at (1.022, -0.777, -1.098); force (-0.980, -1.652, -1.315)
C7: at (1.032, -1.203, 0.340); force (-0.045, -0.058, -0.064)
C8: at (1.598, -0.559, 1.407); force (0.001, -0.005, 0.005)
C9: at (1.374, -1.227, 2.642); force (-0.003, -0.002, -0.020)
C10: at (0.639, -2.368, 2.492); force (-0.011, -0.014, -0.003)
S11: at (0.220, -2.628, 0.853); force (0.004, 0.015, -0.002)
H12: at (-1.724, 3.471, -0.168); force (0.005, -0.022, 0.005)
H13: at (-3.012, 1.569, -0.792); force (0.005, -0.003, -0.002)
H14: at (-1.879, 2.160, -2.023); force (0.003, 0.003, -0.012)
H15: at (-1.690, -0.299, -1.648); force (0.013, -0.003, 0.001)
H16: at (-1.305, 0.008, 0.049); force (0.003, 0.008, -0.014)
H17: at (0.703, 1.320, -0.697); force (0.029, 0.012, 0.028)
H18: at (2.044, -0.639, -1.451); force (-0.032, -0.071, -0.056)
H19: at (0.525, -1.628, -1.786); force (1.089, 1.858, 1.498)
H20: at (2.153, 0.362, 1.312); force (0.005, 0.004, -0.001)
H21: at (1.742, -0.879, 3.594); force (0.009, 0.007, 0.013)
H22: at (0.331, -3.068, 3.250); force (0.006, 0.009, -0.005)

C=C[C@H](O/C=C\C(C)C)N(C)C:

C1: at (1.462, -2.510, 0.563); force (-0.003, 0.012, 0.003)
C2: at (2.042, -1.500, 1.207); force (0.010, -0.025, -0.026)
C3: at (1.509, -0.096, 1.246); force (-0.081, 0.029, 0.116)
O4: at (0.313, 0.027, 0.459); force (-0.004, 0.016, 0.003)
C5: at (-0.844, -0.313, 1.094); force (0.059, -0.007, 0.045)
C6: at (-2.006, -0.398, 0.448); force (-0.032, 0.008, -0.057)
C7: at (-2.188, -0.153, -1.021); force (-0.010, -0.006, 0.018)
C8: at (-2.773, 1.238, -1.265); force (0.024, 0.017, -0.003)
C9: at (-3.081, -1.225, -1.638); force (0.035, -0.011, -0.025)
N10: at (2.487, 0.852, 0.820); force (0.183, 0.367, -0.156)
C11: at (2.055, 2.221, 1.047); force (2.807, 1.997, -0.633)
C12: at (2.924, 0.666, -0.558); force (0.043, -0.036, -0.028)
H13: at (0.549, -2.366, 0.002); force (0.013, 0.000, 0.004)
H14: at (1.892, -3.501, 0.586); force (-0.005, 0.021, 0.009)
H15: at (2.956, -1.650, 1.768); force (0.002, 0.002, 0.007)
H16: at (1.249, 0.157, 2.282); force (0.005, -0.010, -0.012)
H17: at (-0.759, -0.498, 2.160); force (0.003, 0.006, -0.012)
H18: at (-2.880, -0.635, 1.041); force (-0.018, -0.007, 0.010)
H19: at (-1.205, -0.197, -1.492); force (0.010, -0.002, -0.007)
H20: at (-3.751, 1.329, -0.792); force (-0.014, -0.001, 0.012)
H21: at (-2.124, 2.009, -0.850); force (-0.010, -0.009, -0.007)
H22: at (-2.895, 1.425, -2.332); force (-0.001, 0.000, -0.005)
H23: at (-3.207, -1.057, -2.709); force (0.000, -0.002, 0.016)
H24: at (-4.070, -1.208, -1.178); force (-0.024, 0.000, 0.013)
H25: at (-2.661, -2.221, -1.494); force (-0.004, 0.010, -0.002)
H26: at (1.750, 2.340, 2.085); force (0.217, 0.148, -0.012)
H27: at (1.218, 2.510, 0.400); force (0.293, 0.200, -0.088)
H28: at (3.142, 3.094, 0.799); force (-3.453, -2.723, 0.788)
H29: at (2.127, 0.872, -1.280); force (-0.008, 0.010, -0.003)
H30: at (3.753, 1.345, -0.753); force (-0.014, 0.004, 0.025)
H31: at (3.270, -0.354, -0.703); force (-0.021, -0.007, 0.005)